Conformers (computed, isolated molecules, atoms numbered as in the SMILES, hydrogens last, ±0.4 kJ/mol):

**NCc1csc(C=O)n1**

conformer: shape | relative energy (kJ/mol)
- 1: H10-N1-C2-C3 -57°; N1-C2-C3-C4 -120°; S5-C6-C7-O8 -1° | 0.00
- 2: H10-N1-C2-C3 174°; N1-C2-C3-C4 118°; S5-C6-C7-O8 0° | 3.07
- 3: H10-N1-C2-C3 67°; N1-C2-C3-C4 -105°; S5-C6-C7-O8 0° | 9.30
- 4: H10-N1-C2-C3 -59°; N1-C2-C3-C4 126°; S5-C6-C7-O8 -180° | 16.41
- 5: H10-N1-C2-C3 -173°; N1-C2-C3-C4 -120°; S5-C6-C7-O8 180° | 19.08

**CC(=O)NCSCC#N**

- 1: C1-C2-N4-C5 174°; C2-N4-C5-S6 -97°; N4-C5-S6-C7 61°; C5-S6-C7-C8 -81° | 0.00
- 2: C1-C2-N4-C5 175°; C2-N4-C5-S6 -97°; N4-C5-S6-C7 60°; C5-S6-C7-C8 -81° | 0.93
- 3: C1-C2-N4-C5 -178°; C2-N4-C5-S6 79°; N4-C5-S6-C7 -93°; C5-S6-C7-C8 -61° | 8.30
- 4: C1-C2-N4-C5 -177°; C2-N4-C5-S6 -87°; N4-C5-S6-C7 -54°; C5-S6-C7-C8 -44° | 12.35

**CC(C)(C)C(=O)CC(=O)CCO**

- 1: C1-C2-C5-O6 -122°; C2-C5-C7-C8 -111°; C5-C7-C8-O9 100°; C7-C8-C10-C11 170°; C8-C10-C11-O12 64°; hydrogen bond O12-H···O9 2.16 Å | 0.00
- 2: C1-C2-C5-O6 -9°; C2-C5-C7-C8 -100°; C5-C7-C8-O9 117°; C7-C8-C10-C11 115°; C8-C10-C11-O12 -60°; hydrogen bond O12-H···O6 2.29 Å | 2.13
- 3: C1-C2-C5-O6 -103°; C2-C5-C7-C8 -157°; C5-C7-C8-O9 98°; C7-C8-C10-C11 176°; C8-C10-C11-O12 63°; hydrogen bond O12-H···O9 2.17 Å | 2.28
- 4: C1-C2-C5-O6 -101°; C2-C5-C7-C8 -169°; C5-C7-C8-O9 -110°; C7-C8-C10-C11 -175°; C8-C10-C11-O12 -64°; hydrogen bond O12-H···O9 2.16 Å | 3.34
- 5: C1-C2-C5-O6 -123°; C2-C5-C7-C8 -106°; C5-C7-C8-O9 124°; C7-C8-C10-C11 -62°; C8-C10-C11-O12 63°; hydrogen bond O12-H···O6 1.99 Å | 3.65

**CC(=O)[C@H]1CC[C@H]2CO[C@H](S)CC[C@H]2C1**

- 1: C1-C2-C4-C5 -41°; O9-C10-S11-H28 64°; C2 on C4 equatorial; C8 on C7 axial; C13 on C14 equatorial | 0.00
- 2: C1-C2-C4-C5 -82°; O9-C10-S11-H28 63° | 6.88
- 3: C1-C2-C4-C5 151°; O9-C10-S11-H28 63° | 8.50
- 4: C1-C2-C4-C5 70°; O9-C10-S11-H28 62° | 9.64
- 5: C1-C2-C4-C5 85°; O9-C10-S11-H28 55° | 11.71

**CC(=O)[C@H]1CC[C@H]2CO[C@H](S)CC[C@@H]2C1**

- 1: C1-C2-C4-C5 -176°; O9-C10-S11-H28 51°; C2 on C4 axial; C8 on C7 equatorial; C13 on C14 equatorial | 0.00
- 2: C1-C2-C4-C5 -175°; O9-C10-S11-H28 -68°; C2 on C4 axial; C8 on C7 equatorial; C13 on C14 equatorial | 3.06
- 3: C1-C2-C4-C5 49°; O9-C10-S11-H28 -70°; C2 on C4 axial; C8 on C7 equatorial; C13 on C14 equatorial | 3.16
- 4: C1-C2-C4-C5 71°; O9-C10-S11-H28 173°; C2 on C4 axial; C8 on C7 equatorial; C13 on C14 equatorial | 8.87

**CC(=O)[C@H]1CC[C@H]2CO[C@@H](S)CC[C@H]2C1**

- 1: C1-C2-C4-C5 155°; O9-C10-S11-H28 -60°; C2 on C4 equatorial; C8 on C7 axial; C13 on C14 equatorial | 0.00
- 2: C1-C2-C4-C5 -78°; O9-C10-S11-H28 -62°; C2 on C4 equatorial; C8 on C7 axial; C13 on C14 equatorial | 2.75
- 3: C1-C2-C4-C5 151°; O9-C10-S11-H28 90°; C2 on C4 equatorial; C8 on C7 axial; C13 on C14 equatorial | 5.48
- 4: C1-C2-C4-C5 -79°; O9-C10-S11-H28 90°; C2 on C4 equatorial; C8 on C7 axial; C13 on C14 equatorial | 9.59